**Bonds broken and formed (calculated, gas phase, 298.15 K, bond dissociation enthalpies in kJ/mol, from a machine-learned potential, ±2 kJ/mol)**

O=CCNCC(F)(F)F + C → CC(F)(F)F + CNCC=O; broken C-C in O=CCNCC(F)(F)F 383.6, C-H in C 438.0; formed C-C in CC(F)(F)F 430.4, C-H in CNCC=O 385.9; ΔH 821.6 - 816.3 = 5.3 kJ/mol